Calculated bonds broken and formed (isolated molecules, 298.15 K, bond dissociation enthalpies in kcal/mol, ±0.4 kcal/mol):

COCC(F)Cl + hydrogen fluoride, F → COCC(F)(F)Cl + hydrogen, [H][H]
Broken: C-H in COCC(F)Cl 98.7, F-H in hydrogen fluoride, F 136.3
Formed: C-F in COCC(F)(F)Cl 117.7, H-H in hydrogen, [H][H] 104.1
ΔH = 235.0 - 221.8 = 13.2 kcal/mol